**Computed electron affinities of radicals (isolated molecules, 298.15 K, ±2 kJ/mol)**

radical: anion | electron affinity (kJ/mol)
- CC(C)c1cccc(C(=O)[CH]O)c1: CC(C)c1cccc(C(=O)[CH-]O)c1 | 168.3
- CC(C)c1cccc(C(=O)[CH]F)c1: CC(C)c1cccc(C(=O)[CH-]F)c1 | 197.7
- C[CH]C(=O)c1cccc(C#N)c1: C[CH-]C(=O)c1cccc(C#N)c1 | 222.8
- CC(C)c1cccc(C(=O)C[O])c1: CC(C)c1cccc(C(=O)C[O-])c1 | 240.6